Computed forces (±9 kJ/mol/nm), one bond to hydrogen stretched or pressed. Atoms in the order of the SMILES, hydrogens last

| molecule | bond | relaxed length (nm) | length (nm) | force on H, away from its neighbour (kJ/mol/nm) | energy above the relaxed shape (kJ/mol) |
| --- | --- | --- | --- | --- | --- |
| NC/C=C/CON=O | C5–H15 | 0.1088 | 0.1198 | -2515 | 15.1 |
| CP(C)CSSCc1ccco1 | C3–H17 | 0.1090 | 0.0959 | 6158 | 35.3 |